One bond to hydrogen stretched or pressed: calculated positions (Å) and forces (eV/Å, ±0.009); atoms in the order of the SMILES, hydrogens last

molecule,bond,relaxed length (Å),length (Å),"force on H, away from its neighbour (eV/Å)",energy above the relaxed shape (eV)
CC1=C[C@@H](c2ccc(C(F)(F)F)cc2)C1,C13–H23,1.08,1.00,3.95,0.16

## CC1=C[C@@H](c2ccc(C(F)(F)F)cc2)C1

atom,x (Å),y (Å),z (Å),Fx (eV/Å),Fy (eV/Å),Fz (eV/Å)
C1,0.95,-0.01,4.21,0.03,-0.01,0.02
C2,0.13,-0.03,2.97,-0.01,0.01,-0.02
C3,-0.48,0.90,2.23,-0.01,0.00,0.00
C4,-1.06,-0.09,1.24,-0.01,-0.02,-0.01
C5,-0.64,0.02,-0.20,-0.04,0.00,0.01
C6,0.68,0.35,-0.53,0.02,0.01,-0.02
C7,1.08,0.42,-1.86,0.03,0.01,0.02
C8,0.16,0.17,-2.87,0.04,0.01,0.05
C9,0.60,0.29,-4.30,0.02,0.00,0.03
F10,1.78,-0.30,-4.51,-0.01,0.00,0.00
F11,-0.27,-0.25,-5.15,-0.03,-0.02,0.00
F12,0.74,1.58,-4.66,0.00,0.01,-0.01
C13,-1.15,-0.16,-2.56,2.50,0.69,2.76
C14,-1.54,-0.23,-1.23,0.08,0.03,0.04
C15,-0.32,-1.18,2.10,0.00,0.02,0.00
H16,1.95,-0.42,4.02,-0.02,0.00,0.00
H17,1.06,1.00,4.60,0.00,0.00,-0.01
H18,0.50,-0.64,4.98,0.00,0.01,0.00
H19,-0.55,1.98,2.29,0.01,0.00,0.00
H20,-2.15,-0.18,1.29,0.02,0.00,0.00
H21,1.39,0.56,0.26,0.00,0.00,0.00
H22,2.10,0.68,-2.11,-0.01,0.00,0.00
H23,-1.81,-0.34,-3.29,-2.60,-0.72,-2.88
H24,-2.57,-0.48,-0.98,-0.02,-0.01,0.00
H25,-0.98,-1.91,2.57,-0.01,-0.01,0.01
H26,0.47,-1.70,1.56,0.00,0.00,0.00